Computed geometry (gas phase, Å, at the energy minimum):

**C#CC[C@H](N)CC1CCC1, C9H15N**

25
C#CC[C@H](N)CC1CCC1 C9H15N
C -3.38 -3.05 -0.78
C -2.50 -2.57 -0.10
C -1.43 -1.95 0.67
C -0.64 -0.93 -0.18
N -0.06 -1.50 -1.39
C 0.46 -0.29 0.66
C 1.13 0.87 -0.03
C 2.11 1.75 0.77
C 1.54 2.99 0.03
C 0.29 2.15 -0.30
H -4.15 -3.49 -1.36
H -0.74 -2.72 1.03
H -1.85 -1.45 1.54
H -1.33 -0.15 -0.49
H -0.78 -1.93 -1.95
H 0.60 -2.23 -1.14
H 0.03 0.05 1.61
H 1.21 -1.06 0.91
H 1.59 0.54 -0.96
H 1.84 1.77 1.83
H 3.18 1.55 0.68
H 1.41 3.90 0.60
H 2.11 3.21 -0.87
H -0.17 2.26 -1.28
H -0.48 2.27 0.47

Rotational constants (GHz): 3.727, 0.536, 0.531

**C#CC[C@H](N)CCC#N, C7H10N2**

19
C#CC[C@H](N)CCC#N C7H10N2
C 0.76 -0.97 3.05
C 0.96 -1.11 1.87
C 1.18 -1.22 0.42
C 0.54 -0.05 -0.35
N 1.05 1.26 0.04
C -0.97 -0.06 -0.19
C -1.66 0.95 -1.11
C -1.48 0.61 -2.52
N -1.31 0.30 -3.62
H 0.60 -0.86 4.09
H 2.26 -1.23 0.23
H 0.78 -2.17 0.06
H 0.78 -0.20 -1.40
H 1.02 1.35 1.05
H 2.02 1.35 -0.23
H -1.36 -1.06 -0.40
H -1.23 0.18 0.84
H -2.72 1.01 -0.90
H -1.22 1.94 -0.94

Rotational constants (GHz): 3.704, 0.786, 0.775